Bond strengths (computed, gas phase, 298.15 K, machine-learned potential, ±0.5 kcal/mol)

C=Cc1cccc(CC)c1

{"bond": "C-C", "radicals_formed": "[CH2]c1cccc(C=C)c1 + [CH3] (methyl radical)", "bond_dissociation_enthalpy_kcal_per_mol": 77.4}
{"bond": "C-H", "radicals_formed": "C=Cc1cccc([CH]C)c1 + [H] (hydrogen atom)", "bond_dissociation_enthalpy_kcal_per_mol": 87.3}
{"bond": "C-H", "radicals_formed": "[CH2]Cc1cccc(C=C)c1 + [H] (hydrogen atom)", "bond_dissociation_enthalpy_kcal_per_mol": 101.8}
{"bond": "C-C", "radicals_formed": "C=Cc1c[c]ccc1 + [CH2]C (ethyl radical)", "bond_dissociation_enthalpy_kcal_per_mol": 102.1}
{"bond": "C-H", "radicals_formed": "C=[C]c1cccc(CC)c1 + [H] (hydrogen atom)", "bond_dissociation_enthalpy_kcal_per_mol": 103.2}
{"bond": "C-H", "radicals_formed": "[CH]=Cc1cccc(CC)c1 + [H] (hydrogen atom)", "bond_dissociation_enthalpy_kcal_per_mol": 110.9}
{"bond": "C-H", "radicals_formed": "C=Cc1[c]c(CC)ccc1 + [H] (hydrogen atom)", "bond_dissociation_enthalpy_kcal_per_mol": 112.0}
{"bond": "C-H", "radicals_formed": "C=Cc1[c]ccc(CC)c1 + [H] (hydrogen atom)", "bond_dissociation_enthalpy_kcal_per_mol": 112.4}
{"bond": "C-H", "radicals_formed": "C=Cc1c[c]cc(CC)c1 + [H] (hydrogen atom)", "bond_dissociation_enthalpy_kcal_per_mol": 112.4}
{"bond": "C-H", "radicals_formed": "C=Cc1cc[c]c(CC)c1 + [H] (hydrogen atom)", "bond_dissociation_enthalpy_kcal_per_mol": 112.8}
{"bond": "C-C", "radicals_formed": "[CH]=C (vinyl radical) + CCc1c[c]ccc1", "bond_dissociation_enthalpy_kcal_per_mol": 115.7}

CCc1coc(C=O)n1

{"bond": "C-C", "radicals_formed": "[CH3] (methyl radical) + [CH2]c1coc(C=O)n1", "bond_dissociation_enthalpy_kcal_per_mol": 80.0}
{"bond": "C-H", "radicals_formed": "C[CH]c1coc(C=O)n1 + [H] (hydrogen atom)", "bond_dissociation_enthalpy_kcal_per_mol": 89.1}
{"bond": "C-H", "radicals_formed": "CCc1coc([C]=O)n1 + [H] (hydrogen atom)", "bond_dissociation_enthalpy_kcal_per_mol": 93.1}
{"bond": "C-H", "radicals_formed": "[CH2]Cc1coc(C=O)n1 + [H] (hydrogen atom)", "bond_dissociation_enthalpy_kcal_per_mol": 102.2}
{"bond": "C-C", "radicals_formed": "CCc1co[c]n1 + [CH]=O (formyl radical)", "bond_dissociation_enthalpy_kcal_per_mol": 102.3}
{"bond": "C-C", "radicals_formed": "[CH2]C (ethyl radical) + O=Cc1n[c]co1", "bond_dissociation_enthalpy_kcal_per_mol": 111.1}
{"bond": "C-H", "radicals_formed": "CCc1[c]oc(C=O)n1 + [H] (hydrogen atom)", "bond_dissociation_enthalpy_kcal_per_mol": 121.1}

C=C(C)C(=O)CCC(=O)c1ccncc1

{"bond": "C-C", "radicals_formed": "[CH2]C(=O)C(=C)C + [CH2]C(=O)c1ccncc1", "bond_dissociation_enthalpy_kcal_per_mol": 80.4}
{"bond": "C-C", "radicals_formed": "C=C(C)[C]=O + [CH2]CC(=O)c1ccncc1", "bond_dissociation_enthalpy_kcal_per_mol": 85.1}
{"bond": "C-C", "radicals_formed": "[CH2]CC(=O)C(=C)C + O=[C]c1ccncc1", "bond_dissociation_enthalpy_kcal_per_mol": 86.9}
{"bond": "C-H", "radicals_formed": "[CH2]C(=C)C(=O)CCC(=O)c1ccncc1 + [H] (hydrogen atom)", "bond_dissociation_enthalpy_kcal_per_mol": 89.9}
{"bond": "C-H", "radicals_formed": "C=C(C)C(=O)C[CH]C(=O)c1ccncc1 + [H] (hydrogen atom)", "bond_dissociation_enthalpy_kcal_per_mol": 92.5}
{"bond": "C-H", "radicals_formed": "C=C(C)C(=O)[CH]CC(=O)c1ccncc1 + [H] (hydrogen atom)", "bond_dissociation_enthalpy_kcal_per_mol": 93.4}
{"bond": "C-C", "radicals_formed": "C=[C]C + O=[C]CCC(=O)c1ccncc1", "bond_dissociation_enthalpy_kcal_per_mol": 95.0}
{"bond": "C-C", "radicals_formed": "C=C(C)C(=O)CC[C]=O + [c]1ccncc1", "bond_dissociation_enthalpy_kcal_per_mol": 97.1}
{"bond": "C-C", "radicals_formed": "C=[C]C(=O)CCC(=O)c1ccncc1 + [CH3] (methyl radical)", "bond_dissociation_enthalpy_kcal_per_mol": 100.2}
{"bond": "C-H", "radicals_formed": "C=C(C)C(=O)CCC(=O)c1c[c]ncc1 + [H] (hydrogen atom)", "bond_dissociation_enthalpy_kcal_per_mol": 107.8}
{"bond": "C-H", "radicals_formed": "[CH]=C(C)C(=O)CCC(=O)c1ccncc1 + [H] (hydrogen atom)", "bond_dissociation_enthalpy_kcal_per_mol": 110.9}
{"bond": "C-H", "radicals_formed": "C=C(C)C(=O)CCC(=O)c1[c]cncc1 + [H] (hydrogen atom)", "bond_dissociation_enthalpy_kcal_per_mol": 112.3}